# Geometry (computed, isolated molecules, Å, at the energy minimum)

33
C11H16ClN3OS
Cl -0.951 0.317 3.035
O 1.410 -2.091 2.476
H -0.603 -3.533 2.496
H 0.010 2.238 1.245
N 0.080 2.924 -1.167
C -0.781 1.822 -2.926
H -2.774 0.025 -0.897
H 0.450 3.541 -3.064
H 1.715 0.306 2.165
C 0.466 -0.579 0.881
H -1.633 -2.368 1.621
H -2.565 -0.253 -2.622
H 3.704 0.342 1.093
H 3.113 -1.308 0.876
H 0.830 -0.092 -1.186
C 0.472 -1.877 1.742
C -0.650 1.906 -0.720
H 2.971 -0.111 -0.432
C -2.034 -0.057 -1.692
C -0.784 0.249 1.237
N -0.018 2.852 -2.505
S -1.028 -1.570 -1.411
C -0.797 1.699 0.755
C 2.915 -0.258 0.645
N 1.638 0.235 1.157
C -1.225 1.180 -1.791
C -0.665 -2.861 1.645
H -0.948 1.622 -3.970
H 1.191 -1.758 -0.783
H -0.576 -3.435 0.722
H -1.741 2.134 1.091
H -1.668 -0.290 0.908
C 0.475 -0.951 -0.622
SMILES: CN[C@]1(C(C)=O)CSCc2c[nH]nc2C[C@@H]1Cl

43
C14H26ClNO
H -1.032 1.344 1.349
H 2.703 -0.306 -0.178
H 0.381 0.768 -2.456
H -0.704 2.790 -1.569
H -0.983 -1.631 -0.741
H -2.816 -1.446 2.652
C 0.096 -0.354 0.628
N -0.170 0.698 -1.611
C 1.646 -1.598 -1.531
H -3.210 0.603 1.278
H 1.560 2.732 -1.871
H 3.021 2.360 -0.955
Cl 0.496 -4.019 -1.175
H 2.554 -2.100 -1.866
H 0.273 2.479 0.327
H -2.587 -0.219 -0.133
H 2.260 2.823 1.754
H -0.998 -0.001 2.447
C -1.140 1.786 -1.604
H -1.819 1.688 -0.762
H 1.335 1.412 2.248
C 1.185 1.916 0.124
C -0.264 -1.737 0.075
H -2.443 -3.590 1.619
H -1.735 1.710 -2.513
H 2.062 3.773 -0.542
C 0.963 -2.435 -0.473
O -0.803 -2.542 1.108
C 0.746 0.544 -0.461
C -1.101 0.258 1.391
H 1.637 -2.670 0.351
C 1.945 1.825 1.447
H 2.845 1.215 1.356
C -2.209 -2.702 1.032
H 0.980 -1.520 -2.391
H -4.024 -1.650 1.391
C -2.957 -1.497 1.570
H 0.881 -0.533 1.368
C 1.975 -0.212 -0.987
C 2.001 2.737 -0.874
C -2.510 -0.170 0.956
H 2.454 0.372 -1.774
H -2.495 -2.900 -0.006
SMILES: CN[C@]1(C(C)C)CC[C@H](Cl)[C@H]2OCCCC[C@@H]21

42
C14H24N2S2
H 1.400 1.052 -2.267
C -0.218 0.536 0.795
H 1.505 0.407 2.026
H -2.611 1.060 2.600
H -1.287 -0.180 -1.587
C 0.019 -1.414 -2.664
H 0.838 1.325 4.053
H -0.874 1.291 3.672
H 2.345 0.272 -0.230
H -0.039 1.126 -3.284
C -1.621 2.413 -1.574
H 3.459 -1.927 -0.830
H -2.034 2.372 1.552
S 1.612 -3.259 -1.266
H -0.798 -1.363 -3.388
C 0.309 1.040 -2.252
C -0.200 -0.267 -1.654
C 0.097 -1.029 2.768
H 0.554 -1.132 3.752
C 0.116 1.418 3.242
H -3.439 1.414 1.088
H 2.541 -1.222 -2.133
C 1.845 -0.695 -0.134
N -2.772 2.490 -1.667
C -2.464 1.367 1.567
H -0.981 -1.140 2.876
C -0.165 2.264 -1.469
H -0.125 -1.460 0.104
H 0.457 -1.847 2.146
H 0.188 2.431 2.849
C 0.430 0.345 2.193
H 0.929 -1.254 -3.242
S 0.380 2.241 0.262
H -0.774 -2.925 -1.344
C 0.325 -0.520 -0.223
C 0.032 -2.811 -2.068
H 2.086 -1.080 0.855
H -0.120 -3.548 -2.854
H -2.023 0.306 -0.089
H 0.284 3.169 -1.880
C 2.448 -1.663 -1.143
N -1.651 0.397 0.841
SMILES: CN[C@]1(C(C)C)S[C@H](C#N)C[C@H]2CCSCC[C@H]21